## Computed enthalpies of isomers of C10H13F3N2O2 (gas phase, 298.15 K, ±0.03 eV)

isomer: enthalpy above the lowest of these (eV)
- C=C[C@](C)(O)[C@H]1[C@H](C(F)(F)F)NO[C@]1(C)C#N: 0.281
- C#CN1CCCOC[C@]1(NC(C)=O)C(F)(F)F: 0.000